**Conformers, computed (isolated molecules, atoms numbered as in the SMILES, hydrogens last, ±0.4 kJ/mol)**

OC[C@H]1CCC[C@H](Cl)N1

conformer	shape	relative energy (kJ/mol)
1	H10-O1-C2-C3 -69°; O1-C2-C3-C4 -178°; C2 on C3 equatorial; Cl8 on C7 axial	0.0
2	H10-O1-C2-C3 174°; O1-C2-C3-C4 179°; C2 on C3 equatorial; Cl8 on C7 axial	1.1

OC[C@H]1CCC[C@@H](Cl)N1

conformer	shape	relative energy (kJ/mol)
1	H10-O1-C2-C3 -42°; O1-C2-C3-C4 -62°; C2 on C3 equatorial; Cl8 on C7 equatorial; hydrogen bond O1-H···N9 2.28 Å	0.0
2	H10-O1-C2-C3 170°; O1-C2-C3-C4 177°; C2 on C3 equatorial; Cl8 on C7 equatorial	1.8
3	H10-O1-C2-C3 39°; O1-C2-C3-C4 178°; C2 on C3 equatorial; Cl8 on C7 equatorial; hydrogen bond O1-H···N9 2.25 Å	1.9
4	H10-O1-C2-C3 -168°; O1-C2-C3-C4 -62°; C2 on C3 equatorial; Cl8 on C7 equatorial	8.4
5	H10-O1-C2-C3 -178°; O1-C2-C3-C4 66°; C2 on C3 equatorial; Cl8 on C7 equatorial	8.4

N#CCSCC#N

conformer	shape	relative energy (kJ/mol)
1	C2-C3-S4-C5 -59°; C3-S4-C5-C6 -58°	0.0
2	C2-C3-S4-C5 -178°; C3-S4-C5-C6 -57°	9.9
3	C2-C3-S4-C5 76°; C3-S4-C5-C6 -75°	16.2
4	C2-C3-S4-C5 -180°; C3-S4-C5-C6 179°	19.7

N#CCC/C(O)=C/[C@H]1CO1

conformer	shape	relative energy (kJ/mol)
1	C2-C3-C4-C5 61°; C3-C4-C5-O6 60°; C4-C5-O6-H15 -178°; C5-C7-C8-C9 -68°; hydrogen bond O6-H···O10 1.80 Å	0.0
2	C2-C3-C4-C5 -67°; C3-C4-C5-O6 -64°; C4-C5-O6-H15 177°; C5-C7-C8-C9 -67°; hydrogen bond O6-H···O10 1.81 Å	2.3
3	C2-C3-C4-C5 178°; C3-C4-C5-O6 -60°; C4-C5-O6-H15 178°; C5-C7-C8-C9 -64°; hydrogen bond O6-H···O10 1.80 Å	2.7
4	C2-C3-C4-C5 -180°; C3-C4-C5-O6 59°; C4-C5-O6-H15 178°; C5-C7-C8-C9 -68°; hydrogen bond O6-H···O10 1.81 Å	3.3
5	C2-C3-C4-C5 -67°; C3-C4-C5-O6 178°; C4-C5-O6-H15 179°; C5-C7-C8-C9 -66°; hydrogen bond O6-H···O10 1.80 Å	7.1

N#CCC/C(O)=C\[C@H]1CO1

conformer	shape	relative energy (kJ/mol)
1	C2-C3-C4-C5 -60°; C3-C4-C5-O6 -66°; C4-C5-O6-H15 175°; C5-C7-C8-C9 -85°	0.0
2	C2-C3-C4-C5 64°; C3-C4-C5-O6 72°; C4-C5-O6-H15 -175°; C5-C7-C8-C9 -115°	3.5
3	C2-C3-C4-C5 175°; C3-C4-C5-O6 -77°; C4-C5-O6-H15 177°; C5-C7-C8-C9 -110°	4.1
4	C2-C3-C4-C5 -180°; C3-C4-C5-O6 -61°; C4-C5-O6-H15 -180°; C5-C7-C8-C9 59°	8.6

C[S@](=O)[C@H](C#N)CCC(=O)O

conformer	shape	relative energy (kJ/mol)
1	C1-S2-C4-C5 -67°; S2-C4-C7-C8 177°; C4-C7-C8-C9 66°; C7-C8-C9-O10 -6°; C8-C9-O11-H20 179°	0.0
2	C1-S2-C4-C5 -64°; S2-C4-C7-C8 -66°; C4-C7-C8-C9 -54°; C7-C8-C9-O10 -86°; C8-C9-O11-H20 -1°; hydrogen bond O11-H···O3 1.77 Å	3.1
3	C1-S2-C4-C5 -62°; S2-C4-C7-C8 -174°; C4-C7-C8-C9 -178°; C7-C8-C9-O10 7°; C8-C9-O11-H20 -179°	4.5
4	C1-S2-C4-C5 -63°; S2-C4-C7-C8 -77°; C4-C7-C8-C9 -177°; C7-C8-C9-O10 -1°; C8-C9-O11-H20 180°	7.7
5	C1-S2-C4-C5 -65°; S2-C4-C7-C8 -178°; C4-C7-C8-C9 71°; C7-C8-C9-O10 105°; C8-C9-O11-H20 180°	8.8